A distorted molecule, calculated positions (Å) and forces (eV/Å, ±0.009). Atoms in the order of the SMILES, hydrogens last

C=C[C@@H](CC(=O)O)C[C@@H](C=C)C(=C)C

Energy above the relaxed shape: 0.50 eV

Positions:
C1 2.04 -0.15 -1.99
C2 0.85 0.37 -1.70
C3 0.55 1.09 -0.38
C4 0.46 2.60 -0.60
C5 1.78 3.23 -0.98
O6 2.82 2.92 -0.45
O7 1.72 4.16 -1.89
C8 -0.77 0.58 0.18
C9 -0.67 -0.96 0.47
C10 0.35 -1.23 1.56
C11 1.39 -2.00 1.40
C12 -2.01 -1.52 0.93
C13 -3.04 -0.76 1.35
C14 -2.09 -3.03 0.88
H15 2.25 -0.60 -2.99
H16 2.84 -0.18 -1.32
H17 0.11 0.44 -2.48
H18 1.38 0.88 0.25
H19 -0.26 2.85 -1.35
H20 0.11 3.09 0.31
H21 2.59 4.51 -2.04
H22 -1.52 0.73 -0.50
H23 -0.94 1.10 1.09
H24 -0.40 -1.45 -0.43
H25 0.21 -0.75 2.54
H26 1.57 -2.52 0.43
H27 2.12 -2.18 2.17
H28 -3.99 -1.25 1.61
H29 -3.02 0.34 1.38
H30 -1.34 -3.51 1.50
H31 -2.00 -3.40 -0.14
H32 -3.06 -3.41 1.20

Forces:
C1 -1.01 -0.57 -2.14
C2 0.57 0.83 0.27
C3 -0.42 0.01 -1.88
C4 0.28 -0.04 0.27
C5 0.64 -1.22 1.43
O6 0.13 -0.07 0.03
O7 -1.85 0.64 -1.05
C8 2.59 -1.88 1.10
C9 -0.96 1.87 2.06
C10 -1.00 0.78 -0.09
C11 1.43 -1.53 -1.32
C12 -0.33 -0.20 -0.03
C13 0.02 0.21 -0.29
C14 -0.78 0.11 -0.10
H15 -0.33 0.44 0.89
H16 1.10 0.04 1.25
H17 -0.25 -0.14 0.04
H18 0.63 -0.16 0.94
H19 -0.68 0.10 -0.75
H20 0.17 0.03 0.12
H21 1.24 0.32 -0.03
H22 -1.86 0.53 -1.46
H23 -0.54 0.44 0.88
H24 0.52 -0.74 -1.03
H25 -0.26 0.07 -0.37
H26 -0.17 0.53 0.88
H27 0.05 0.00 0.20
H28 0.37 0.21 0.08
H29 0.04 -0.92 -0.02
H30 0.35 0.00 0.05
H31 0.40 0.09 -0.20
H32 -0.10 0.23 0.27